Enthalpies of homolysis (computed, gas phase, 298.15 K, ±2 kJ/mol)

**CSC1CCN(C(N)=O)C1**

bond	radicals formed	enthalpy of homolysis (kJ/mol)
C-S	C[S] + NC(=O)N1C[CH]CC1	300
C-S	methyl radical, [CH3] + NC(=O)N1CCC([S])C1	312
C-N	CSC1CC[N]C1 + N[C]=O	373
C-H	CSC1[CH]N(C(N)=O)CC1 + hydrogen atom, [H]	378
C-H	CSC1C[CH]N(C(N)=O)C1 + hydrogen atom, [H]	382
C-H	CS[C]1CCN(C(N)=O)C1 + hydrogen atom, [H]	387
C-H	[CH2]SC1CCN(C(N)=O)C1 + hydrogen atom, [H]	393
C-N	CSC1CCN([C]=O)C1 + amino radical, [NH2]	405
C-H	CSC1[CH]CN(C(N)=O)C1 + hydrogen atom, [H]	411
N-H	CSC1CCN(C([NH])=O)C1 + hydrogen atom, [H]	450

**CSC1CCN(C)C1**

bond	radicals formed	enthalpy of homolysis (kJ/mol)
C-S	C[S] + CN1C[CH]CC1	297
C-S	methyl radical, [CH3] + CN1CCC([S])C1	310
C-N	CSC1CC[N]C1 + methyl radical, [CH3]	326
C-H	CSC1[CH]N(C)CC1 + hydrogen atom, [H]	372
C-H	CSC1C[CH]N(C)C1 + hydrogen atom, [H]	382
C-H	CS[C]1CCN(C)C1 + hydrogen atom, [H]	383
C-H	[CH2]N1CCC(SC)C1 + hydrogen atom, [H]	389
C-H	[CH2]SC1CCN(C)C1 + hydrogen atom, [H]	392
C-H	CSC1[CH]CN(C)C1 + hydrogen atom, [H]	406